A distorted molecule, computed positions (Å) and forces (eV/Å, ±0.009). Atoms in the order of the SMILES, hydrogens last

## [O-]/[O+]=C\c1ccc(C(F)(F)F)cc1

Energy above the relaxed shape: 0.937 eV

{"atoms": ["O", "O", "C", "C", "C", "C", "C", "C", "F", "F", "F", "C", "C", "H", "H", "H", "H", "H"],
 "positions": [[3.4, -1.851, -0.835], [2.651, -1.724, -2.074], [1.567, -1.197, -2.063], [0.759, -0.517, -0.995], [1.173, -0.477, 0.274], [0.368, 0.096, 1.269], [-0.839, 0.595, 0.871], [-1.796, 1.272, 1.923], [-1.113, 1.588, 3.029], [-2.737, 0.425, 2.387], [-2.359, 2.316, 1.36], [-1.26, 0.574, -0.432], [-0.532, -0.025, -1.345], [1.116, -1.183, -3.069], [2.091, -0.931, 0.58], [0.639, 0.172, 2.265], [-2.236, 0.938, -0.667], [-0.831, -0.159, -2.478]],
 "forces": [[-0.718, 0.185, -1.185], [3.708, -1.659, 1.58], [-4.377, 2.484, -0.2], [0.068, -1.331, -2.968], [0.851, 0.058, 3.229], [-0.54, -0.058, -1.887], [-1.167, 1.266, 2.514], [1.637, -2.21, -0.366], [0.057, 0.857, -0.298], [-0.208, 0.325, -0.793], [-0.464, 0.554, 0.48], [-2.378, 0.681, 0.772], [2.386, -1.798, -4.921], [0.112, -0.03, 0.361], [0.406, -0.036, -0.275], [0.712, -0.091, 1.612], [-0.416, 0.315, -0.16], [0.33, 0.485, 2.506]]}